Calculated bonds broken and formed (gas phase, 298.15 K, bond dissociation enthalpies in kcal/mol, machine-learned potential, ±0.5 kcal/mol)

C=[N+]=[N-] + CCl → CC=[N+]=[N-] + Cl: ΔH -7.2 kcal/mol
  broken: C-H in C=[N+]=[N-] 98.3, C-Cl in CCl 83.6
  formed: C-C in CC=[N+]=[N-] 86.1, H-Cl in Cl 103.0

OCC(Br)Oc1ccccc1 + C → CC(Br)Oc1ccccc1 + CO: ΔH 5.9 kcal/mol
  broken: C-C in OCC(Br)Oc1ccccc1 87.7, C-H in C 104.7
  formed: C-C in CC(Br)Oc1ccccc1 90.5, C-H in CO 96.0

FC(F)(F)c1ccc(C2C=N2)cc1 + C → Cc1ccc(C(F)(F)F)cc1 + C1=NC1: ΔH 7.1 kcal/mol
  broken: C-C in FC(F)(F)c1ccc(C2C=N2)cc1 109.5, C-H in C 104.7
  formed: C-C in Cc1ccc(C(F)(F)F)cc1 103.9, C-H in C1=NC1 103.2

CC(=O)c1cccc(C#N)n1 + C → CC + N#Cc1cccc(C=O)n1: ΔH 10.5 kcal/mol
  broken: C-C in CC(=O)c1cccc(C#N)n1 89.8, C-H in C 104.7
  formed: C-C in CC 90.0, C-H in N#Cc1cccc(C=O)n1 94.0

C#CN1CCOC(CC)C1 + CCl → C + C#CN1CC(Cl)OC(CC)C1: ΔH -8.0 kcal/mol
  broken: H-C in C#CN1CCOC(CC)C1 97.4, C-Cl in CCl 83.6
  formed: H-C in C 104.7, C-Cl in C#CN1CC(Cl)OC(CC)C1 84.3